# Heats of reaction, calculated (gas phase, 298.15 K, from a machine-learned potential, ±0.03 eV)

{"reaction": "c1nc2c(s1)CCCN2 + O[N+](=O)[O-] ⇌ O=[N+]([O-])c1nc2c(s1)CCCN2 + O", "type": "nitration of the aromatic ring with nitric acid", "heat_of_reaction_ev": -1.089, "gibbs_energy_of_reaction_ev": -1.038}
{"reaction": "c1nc2c(s1)CCCN2 + ClCl ⇌ ClC1CCNc2ncsc21 + Cl", "type": "chlorination of a saturated carbon", "heat_of_reaction_ev": -1.361, "gibbs_energy_of_reaction_ev": -1.339}
{"reaction": "c1nc2c(s1)CCCN2 + ClCl ⇌ Clc1nc2c(s1)CCCN2 + Cl", "type": "chlorination of the aromatic ring", "heat_of_reaction_ev": -1.173, "gibbs_energy_of_reaction_ev": -1.155}
{"reaction": "c1nc2c(s1)CCCN2 + ClCl ⇌ ClC1CNc2ncsc2C1 + Cl", "type": "chlorination of a saturated carbon", "heat_of_reaction_ev": -1.318, "gibbs_energy_of_reaction_ev": -1.296}
{"reaction": "c1nc2c(s1)CCN2 + ClCl ⇌ Clc1nc2c(s1)CCN2 + Cl", "type": "chlorination of the aromatic ring", "heat_of_reaction_ev": -1.170, "gibbs_energy_of_reaction_ev": -1.152}
{"reaction": "c1nc2c(s1)CCN2 + ClCl ⇌ ClC1Cc2scnc2N1 + Cl", "type": "chlorination of a saturated carbon", "heat_of_reaction_ev": -1.460, "gibbs_energy_of_reaction_ev": -1.438}
{"reaction": "c1nc2c(s1)CCN2 + ClCl ⇌ ClC1CNc2ncsc21 + Cl", "type": "chlorination of a saturated carbon", "heat_of_reaction_ev": -1.311, "gibbs_energy_of_reaction_ev": -1.291}
{"reaction": "c1nc2c(s1)CCN2 + O[N+](=O)[O-] ⇌ O=[N+]([O-])c1nc2c(s1)CCN2 + O", "type": "nitration of the aromatic ring with nitric acid", "heat_of_reaction_ev": -1.084, "gibbs_energy_of_reaction_ev": -1.031}
{"reaction": "c1nc2c(s1)CNCS2 + ClCl ⇌ ClC1NCSc2ncsc21 + Cl", "type": "chlorination of a saturated carbon", "heat_of_reaction_ev": -1.371, "gibbs_energy_of_reaction_ev": -1.344}
{"reaction": "c1nc2c(s1)CNCS2 + O[N+](=O)[O-] ⇌ O=[N+]([O-])c1nc2c(s1)CNCS2 + O", "type": "nitration of the aromatic ring with nitric acid", "heat_of_reaction_ev": -1.022, "gibbs_energy_of_reaction_ev": -0.970}
{"reaction": "c1nc2c(s1)CNCS2 + ClCl ⇌ Clc1nc2c(s1)CNCS2 + Cl", "type": "chlorination of the aromatic ring", "heat_of_reaction_ev": -1.157, "gibbs_energy_of_reaction_ev": -1.139}
{"reaction": "c1nc2c(s1)CNCS2 + ClCl ⇌ ClC1NCc2scnc2S1 + Cl", "type": "chlorination of a saturated carbon", "heat_of_reaction_ev": -1.239, "gibbs_energy_of_reaction_ev": -1.207}